Conformers, computed (isolated molecules, atoms numbered as in the SMILES, hydrogens last, ±0.4 kJ/mol):

**COc1cc2cccc(OC)c2[nH]1**

conformer: shape | relative energy (kJ/mol)
- 1: C1-O2-C3-C4 0°; C8-C9-O10-C11 0° | 0.0
- 2: C1-O2-C3-C4 180°; C8-C9-O10-C11 0° | 16.9

**C1COC[C@H]2SCC[C@]2(OC[C@@H]2CCSC2)C1**

- 1: C8-C9-O10-C11 -70°; C9-O10-C11-C12 -170°; O10-C11-C12-C13 180° | 0.0
- 2: C8-C9-O10-C11 -66°; C9-O10-C11-C12 -175°; O10-C11-C12-C13 59° | 5.1
- 3: C8-C9-O10-C11 -62°; C9-O10-C11-C12 -169°; O10-C11-C12-C13 -57° | 5.6
- 4: C8-C9-O10-C11 -67°; C9-O10-C11-C12 -176°; O10-C11-C12-C13 -180° | 6.2

**C1COC[C@H]2SCC[C@@]2(OC[C@H]2CCSC2)C1**

- 1: C8-C9-O10-C11 177°; C9-O10-C11-C12 149°; O10-C11-C12-C13 179° | 0.0
- 2: C8-C9-O10-C11 63°; C9-O10-C11-C12 -171°; O10-C11-C12-C13 64° | 3.1
- 3: C8-C9-O10-C11 -59°; C9-O10-C11-C12 -162°; O10-C11-C12-C13 65° | 8.4
- 4: C8-C9-O10-C11 51°; C9-O10-C11-C12 155°; O10-C11-C12-C13 179° | 9.4
- 5: C8-C9-O10-C11 -109°; C9-O10-C11-C12 167°; O10-C11-C12-C13 63° | 12.6

**O=C(CC(F)F)c1c(Cl)csc1Br**

- 1: O1-C2-C3-C4 -41°; C2-C3-C4-F5 -69°; O1-C2-C7-C8 -144° | 0.0
- 2: O1-C2-C3-C4 30°; C2-C3-C4-F5 -171°; O1-C2-C7-C8 -130° | 1.8
- 3: O1-C2-C3-C4 40°; C2-C3-C4-F5 -173°; O1-C2-C7-C8 -38° | 2.2
- 4: O1-C2-C3-C4 -135°; C2-C3-C4-F5 58°; O1-C2-C7-C8 -137° | 3.1
- 5: O1-C2-C3-C4 -137°; C2-C3-C4-F5 175°; O1-C2-C7-C8 45° | 5.2

**CC[C@H]1C[C@H]1C1CC1**

- 1: C1-C2-C3-C4 -156°; C4-C5-C6-C7 2° | 0.0
- 2: C1-C2-C3-C4 83°; C4-C5-C6-C7 0° | 0.7
- 3: C1-C2-C3-C4 84°; C4-C5-C6-C7 -115° | 2.0

**CC[C@H]1C[C@@H]1C1CC1**

- 1: C1-C2-C3-C4 -155°; C4-C5-C6-C7 -58° | 0.0
- 2: C1-C2-C3-C4 -154°; C4-C5-C6-C7 56° | 0.5
- 3: C1-C2-C3-C4 82°; C4-C5-C6-C7 56° | 0.8
- 4: C1-C2-C3-C4 83°; C4-C5-C6-C7 -127° | 1.0
- 5: C1-C2-C3-C4 83°; C4-C5-C6-C7 -180° | 2.5